Bonds broken and formed, calculated (isolated molecules, 298.15 K, bond dissociation enthalpies in kJ/mol, ±3 kJ/mol)

OCc1ccc2nc(C3CC3)[nH]c2c1 + hydrogen peroxide (OO) → OCO + Oc1ccc2nc(C3CC3)[nH]c2c1
Broken: C-C in OCc1ccc2nc(C3CC3)[nH]c2c1 417.1, O-O in hydrogen peroxide (OO) 209.5
Formed: C-O in OCO 412.8, C-O in Oc1ccc2nc(C3CC3)[nH]c2c1 461.6
ΔH = 626.6 - 874.4 = -247.8 kJ/mol

OCc1nc2ccc(C(F)(F)F)cc2[nH]1 + hydrogen chloride (Cl) → OCc1nc2ccc(Cl)cc2[nH]1 + fluoroform (FC(F)F)
Broken: C-C in OCc1nc2ccc(C(F)(F)F)cc2[nH]1 467.2, Cl-H in hydrogen chloride (Cl) 431.1
Formed: C-Cl in OCc1nc2ccc(Cl)cc2[nH]1 406.0, C-H in fluoroform (FC(F)F) 446.1
ΔH = 898.3 - 852.1 = 46.2 kJ/mol